Geometry (calculated, isolated molecules, Å, at the energy minimum)

C[C@@H](CO)c1nnc([C@H](C)[C@@H](O)C#N)cc1O/C=N/O, C12H16N4O4

Rotational constants (GHz): 0.440, 0.282, 0.211

36
C12H16N4O4
N -1.2288 0.8804 1.0487
C 1.9925 -2.2728 1.0793
O 1.2009 -2.4329 -2.9303
H 2.1033 0.4407 -0.7609
H -4.3484 2.2668 -0.7587
H -3.3428 -0.7319 -0.6826
N 0.7032 -1.3528 -2.2185
H 0.6116 -0.2450 -4.0059
C 0.0050 0.7861 -0.9703
H 2.0816 0.5412 2.9578
H -3.0370 2.9062 0.2357
C 1.0404 0.4664 1.1229
H 1.4621 -3.0193 -2.2083
C -3.4999 1.9859 -0.1355
H 3.7470 -0.3192 0.5291
O 0.8539 -1.7240 3.0995
H 0.1901 -1.0538 2.8730
C 0.4785 -0.3378 -2.9370
C 1.9975 -1.4718 2.3358
H -3.2625 0.9904 1.4750
H 2.8598 -1.8049 2.9157
C -2.4948 1.2291 -1.0042
C 1.1599 0.5850 -0.2589
C 3.5611 0.2895 1.4141
H -3.9718 0.1000 -2.1041
O -0.0002 0.8046 -2.3473
O -4.0223 1.2201 0.9270
N 2.0029 -2.8644 0.0857
C -1.1982 0.9743 -0.2807
H 4.3302 0.0521 2.1471
H -2.2642 1.8660 -1.8619
H -2.3566 -0.6184 -2.1465
H 3.6690 1.3368 1.1374
C -3.0732 -0.0907 -1.5187
C 2.1833 0.0257 2.0021
N -0.1331 0.5925 1.7446

C[C@@H](CO)c1nnc([C@H](C)[C@@H](O)C#N)cc1O/C=N\O, C12H16N4O4

Rotational constants (GHz): 0.518, 0.258, 0.213

36
C12H16N4O4
C 0.4389 1.4295 -0.4202
C -0.1610 -2.6694 -1.0113
H 1.0784 3.3360 -2.2869
N -0.6028 -0.3510 -1.4810
H 0.5611 -3.2676 -0.4516
H 3.2674 0.4091 2.8036
H 0.8695 -2.8681 -2.8897
H 1.6545 -1.5145 0.7255
H -0.4513 -0.6144 3.1209
H 0.4358 4.7299 -1.4123
C 1.2085 0.5541 0.3547
N -1.5975 -2.2279 2.1148
C -1.5437 -2.9689 -0.4171
C -1.5852 -2.5528 1.0055
H 1.4480 3.1821 0.2111
C 1.0906 -0.7980 0.1442
H -0.6259 4.4562 0.7590
H -0.8368 -2.4557 -3.0460
H -2.6905 -4.5372 -0.2799
H -2.2843 -2.3741 -0.9581
O 2.0645 1.0905 1.2823
H -1.5736 3.0185 0.3619
H -0.4639 2.0023 2.1416
C 0.4900 2.9246 -0.2407
C -0.1233 -3.0555 -2.4845
O 0.0743 0.0757 2.6972
C 2.2465 0.4231 2.4570
C -0.6055 3.3672 0.7365
C 0.1469 -1.2089 -0.7914
C 0.3267 3.6573 -1.5677
O -1.7840 -4.3526 -0.5354
H -0.6515 3.4612 -2.0005
O -0.3847 2.9586 2.0692
N -0.4371 0.9561 -1.3058
H -0.3597 -4.1089 -2.6074
N 1.3607 -0.1065 3.2022